Bonds broken and formed, calculated (isolated molecules, 298.15 K, bond dissociation enthalpies in kcal/mol, ±0.7 kcal/mol)

O=C1C(Cc2ccccc2)CCC1C1CC1 + ClCl -> Cl + O=C1C(Cc2cccc(Cl)c2)CCC1C1CC1; broken H-C in O=C1C(Cc2ccccc2)CCC1C1CC1 112.4, Cl-Cl in ClCl 57.8; formed H-Cl in Cl 103.0, C-Cl in O=C1C(Cc2cccc(Cl)c2)CCC1C1CC1 97.3; ΔH 170.2 - 200.3 = -30.1 kcal/mol